Calculated reaction enthalpies from bond strengths (gas phase, 298.15 K, bond dissociation enthalpies in kJ/mol, ±2 kJ/mol):

CSC(=O)C1CO1 + hydrogen chloride (Cl) → CSC(=O)Cl + ethylene oxide (C1CO1)
Broken: C-C in CSC(=O)C1CO1 366.2, Cl-H in hydrogen chloride (Cl) 431.1
Formed: C-Cl in CSC(=O)Cl 330.6, C-H in ethylene oxide (C1CO1) 434.8
ΔH = 797.3 - 765.4 = 31.9 kJ/mol

NC(=O)C(=O)C1CO1 + hydrogen fluoride (F) → fluorooxirane (FC1CO1) + NC(=O)C=O
Broken: C-C in NC(=O)C(=O)C1CO1 382.5, F-H in hydrogen fluoride (F) 570.3
Formed: C-F in fluorooxirane (FC1CO1) 511.6, C-H in NC(=O)C=O 389.5
ΔH = 952.8 - 901.1 = 51.7 kJ/mol